Interaction energies, computed (gas phase, molecules kept rigid in the shapes that they have in contact, zero with the same shapes far apart, machine-learned potential, ±0.1 kcal/mol):

**N/C=C/C=C/N and FC(F)F, C···C**

distance (Å),interaction energy (kcal/mol)
2.91,-2.3
3.11,-4.1
3.31,-4.5
3.51,-4.3
3.71,-3.8
4.01,-2.9
4.31,-2.2
4.81,-1.4
5.31,-0.9
6.31,-0.4
7.31,-0.2
9.31,-0.1

**ClC/C=C/CBr and CCl, Br···C**

distance (Å),interaction energy (kcal/mol)
3.34,-2.7
3.54,-3.9
3.74,-4.2
3.94,-4.0
4.14,-3.7
4.44,-3.0
4.74,-2.4
5.24,-1.6
5.74,-1.0
6.74,-0.5
7.74,-0.2
9.74,-0.1